# Bonds broken and formed (calculated, isolated molecules, 298.15 K, bond dissociation enthalpies in kJ/mol, machine-learned potential, ±2 kJ/mol)

SCC#CCCc1ccccc1 + Cl (hydrogen chloride) -> SCC#CCCc1ccccc1Cl + [H][H] (hydrogen): ΔH 58 kJ/mol
  broken: C-H in SCC#CCCc1ccccc1 470, Cl-H in Cl (hydrogen chloride) 431
  formed: C-Cl in SCC#CCCc1ccccc1Cl 408, H-H in [H][H] (hydrogen) 435

SCC#CCCl + Cl (hydrogen chloride) -> ClC#CCCl + CS (methanethiol): ΔH 64 kJ/mol
  broken: C-C in SCC#CCCl 491, Cl-H in Cl (hydrogen chloride) 431
  formed: C-Cl in ClC#CCCl 461, C-H in CS (methanethiol) 397

C[Si](C)(C)CC#N + ClCl (chlorine) -> C[Si](C)(C)C(Cl)C#N + Cl (hydrogen chloride): ΔH -93 kJ/mol
  broken: C-H in C[Si](C)(C)CC#N 391, Cl-Cl in ClCl (chlorine) 242
  formed: C-Cl in C[Si](C)(C)C(Cl)C#N 295, H-Cl in Cl (hydrogen chloride) 431